**Bond dissociation enthalpies (calculated, isolated molecules, 298.15 K, some bonds left out, machine-learned potential, ±0.02 eV)**

C#Cc1cc([N+](=O)[O-])oc1CN:

bond: radicals formed, bond dissociation enthalpy (eV)
- C-C: [C]#C + NCc1[c]cc([N+](=O)[O-])o1, 6.370
- C-H: [C]#Cc1cc([N+](=O)[O-])oc1CN + [H], 5.678
- C-H: C#Cc1[c]c([N+](=O)[O-])oc1CN + [H], 5.324
- C-C: C#Cc1[c]oc([N+](=O)[O-])c1 + [CH2]N, 4.692
- N-H: C#Cc1cc([N+](=O)[O-])oc1C[NH] + [H], 4.436
- C-H: C#Cc1cc([N+](=O)[O-])oc1[CH]N + [H], 3.191
- C-N: C#Cc1cc([N+](=O)[O-])oc1[CH2] + [NH2], 2.958

NC(=O)CCCCCC1CC1:

- N-H: [NH]C(=O)CCCCCC1CC1 + [H], 4.868
- C-H: NC(=O)CCCCCC1[CH]C1 + [H], 4.702
- C-H: NC(=O)CCCCC[C]1CC1 + [H], 4.589
- C-H: NC(=O)CCC[CH]CC1CC1 + [H], 4.279
- C-H: NC(=O)C[CH]CCCC1CC1 + [H], 4.279
- C-H: NC(=O)CC[CH]CCC1CC1 + [H], 4.278
- C-N: [NH2] + O=[C]CCCCCC1CC1, 4.266
- C-C: [CH2]CCCCC(N)=O + [CH]1CC1, 4.258
- C-H: NC(=O)CCCC[CH]C1CC1 + [H], 4.187
- C-H: NC(=O)[CH]CCCCC1CC1 + [H], 4.082
- C-C: [CH2]CC(N)=O + [CH2]CCC1CC1, 3.870
- C-C: [CH2]CCC(N)=O + [CH2]CC1CC1, 3.868
- C-C: N[C]=O + [CH2]CCCCC1CC1, 3.791
- C-C: [CH2]CCCC(N)=O + [CH2]C1CC1, 3.742
- C-C: [CH2]C(N)=O + [CH2]CCCC1CC1, 3.741